Ladder cut from different solids and heated, 1.5 ps at each temperature, computed

cut from           atoms       300 K                         700 K                         1100 K                        1600 K                        2200 K
potassium bromide  K17Br17     holds its shape               bends but holds               bends but holds               rearranges                    loses its order
calcium oxide      Ca28O28     holds its shape               bends but holds               folds up                      bends but holds               bends but holds
copper             Cu30        loses its shape without heat  loses its shape without heat  loses its shape without heat  loses its shape without heat  loses its shape without heat
lithium fluoride   Li19F19     bends but holds               bends but holds               loses its order               loses its order               loses its order
magnesium oxide    Mg26O26     loses its shape without heat  loses its shape without heat  loses its shape without heat  loses its shape without heat  loses its shape without heat
copper             Cu24        loses its shape without heat  loses its shape without heat  loses its shape without heat  loses its shape without heat  loses its shape without heat
copper             Cu52        loses its shape without heat  loses its shape without heat  loses its shape without heat  loses its shape without heat  loses its shape without heat
gold               Au30        bends but holds               bends but holds               bends but holds               bends but holds               rearranges
calcium oxide      Ca16O16     loses its shape without heat  loses its shape without heat  loses its shape without heat  loses its shape without heat  loses its shape without heat
silicon            H68Si49     holds its shape               holds its shape               holds its shape               bends but holds               loses a piece
lithium fluoride   Li17F17     loses its shape without heat  loses its shape without heat  loses its shape without heat  loses its shape without heat  loses its shape without heat
table salt         Na19Cl19    loses its shape without heat  loses its shape without heat  loses its shape without heat  loses its shape without heat  loses its shape without heat
silicon carbide    C9H32Si9    holds its shape               holds its shape               bends but holds               holds its shape               holds its shape
silicon            H26Si16     holds its shape               holds its shape               holds its shape               holds its shape               holds its shape
magnesium oxide    Mg20O20     bends but holds               rearranges                    rearranges                    rearranges                    loses its order and draws into a ball
silicon carbide    C9H30Si9    bends but holds               bends but holds               bends but holds               bends but holds               bends but holds
zinc oxide         Zn18O18     bends but holds               bends but holds               bends but holds               bends but holds               bends but holds
silicon            H54Si38     holds its shape               holds its shape               holds its shape               holds its shape               holds its shape
silver chloride    Ag13Cl13    loses its shape without heat  loses its shape without heat  loses its shape without heat  loses its shape without heat  loses its shape without heat
silver chloride    Ag13Cl13    loses its shape without heat  loses its shape without heat  loses its shape without heat  loses its shape without heat  loses its shape without heat
germanium          Ge20H32     bends but holds               bends but holds               bends but holds               bends but holds               rearranges
silicon carbide    C18H54Si20  holds its shape               holds its shape               holds its shape               holds its shape               holds its shape
gold               Au28        loses its shape without heat  loses its shape without heat  loses its shape without heat  loses its shape without heat  loses its shape without heat
silver             Ag46        loses its shape without heat  loses its shape without heat  loses its shape without heat  loses its shape without heat  loses its shape without heat
gold               Au46        loses its shape without heat  loses its shape without heat  loses its shape without heat  loses its shape without heat  loses its shape without heat
calcium oxide      Ca14O14     folds up                      folds up                      folds up                      folds up                      rearranges
germanium          Ge16H26     holds its shape               bends but holds               holds its shape               holds its shape               bends but holds

Skateboard cut from silver, Ag56

Root-mean-square spreads of the atoms along three axes (Å): as cut 5.6 × 3.9 × 1.5, relaxed 3.5 × 2.8 × 2.0

Energy released: 20.5 eV, error not measured

Snake cut from diamond, C14H24, heated, 1.5 ps at each temperature

| temperature (K) | bonds left from before heating | pieces | outcome |
| --- | --- | --- | --- |
| 300 | 100% | 1 | holds its shape |
| 700 | 100% | 1 | holds its shape |
| 1100 | 100% | 1 | holds its shape |
| 1600 | 100% | 1 | holds its shape |
| 2200 | 100% | 1 | holds its shape |